Calculated effects of one substituent (isolated molecules, 298.15 K, ±0.5 kcal/mol):

**Bond dissociation enthalpy**

substituent: molecule; product; bond dissociation enthalpy (kcal/mol)
- hydroxymethyl: CC(C)(CCO)C(=O)O; [CH2]C(C)(CCO)C(=O)O + [H]; 102.3
- acetoxy: CC(=O)OCC(C)(C)C(=O)O; [CH2]C(C)(COC(C)=O)C(=O)O + [H]; 102.6
- cyano: CC(C)(CC#N)C(=O)O; [CH2]C(C)(CC#N)C(=O)O + [H]; 103.0
- aminomethyl: CC(C)(CCN)C(=O)O; [CH2]C(C)(CCN)C(=O)O + [H]; 102.4
- trifluoromethyl: CC(C)(CC(F)(F)F)C(=O)O; [CH2]C(C)(CC(F)(F)F)C(=O)O + [H]; 102.7

substituent: molecule; product; bond dissociation enthalpy (kcal/mol)
- cyano: N#CCC(=S)OCCl; N#CCC(=S)O[CH]Cl + [H]; 98.6
- mercapto: S=C(CS)OCCl; S=C(CS)O[CH]Cl + [H]; 98.1
- dihydroxyboryl: OB(O)CC(=S)OCCl; OB(O)CC(=S)O[CH]Cl + [H]; 98.2
- H: CC(=S)OCCl; CC(=S)O[CH]Cl + [H]; 98.1
- propynyl: CC#CCC(=S)OCCl; CC#CCC(=S)O[CH]Cl + [H]; 98.1

**Proton affinity**

substituent: molecule; product; proton affinity (kcal/mol)
- tert-butyl: CC(=O)c1ccc(C(C)(C)C)nn1; CC(=O)c1ccc(C(C)(C)C)[nH+]n1; 224.3
- mercapto: CC(=O)c1ccc(S)nn1; CC(=O)c1ccc(S)[nH+]n1; 214.4
- methoxy: COc1ccc(C(C)=O)nn1; COc1ccc(C(C)=O)n[nH+]1; 217.4
- ethyl: CCc1ccc(C(C)=O)nn1; CCc1ccc(C(C)=O)n[nH+]1; 221.4
- acetamido: CC(=O)Nc1ccc(C(C)=O)nn1; CC(=O)Nc1ccc(C(C)=O)n[nH+]1; 223.3